Proton affinities (computed, gas phase, 298.15 K, machine-learned potential, ±2 kJ/mol):

**NCC1CCC(Br)CC1**

ion formed: atom; proton affinity (kJ/mol)
[NH3+]CC1CCC(Br)CC1: N; 926

**CC(C)c1nccc(C(F)(F)F)n1**

CC(C)c1nc(C(F)(F)F)cc[nH+]1: N; 887
CC(C)c1nccc(C(F)(F)F)[nH+]1: N; 880

**NC(=O)CO[N+](=O)[O-]**

NC(=[OH+])CO[N+](=O)[O-]: O; 826

**CC(=O)c1cccc2ccc(C(N)=O)cc12**

CC(=O)c1cccc2ccc(C(N)=[OH+])cc12: O; 911
CC(=[OH+])c1cccc2ccc(C(N)=O)cc12: O; 870